**Calculated conformers (isolated molecules, atoms numbered as in the SMILES, hydrogens last, machine-learned potential, ±0.1 kcal/mol)**

C=C[C@@H]1CCCC[C@@H]1C1CC1

conformer	shape	energy above the lowest (kcal/mol)
1	C1-C2-C3-C4 -117°; C7-C8-C9-C10 155°; C2 on C3 axial; C9 on C8 equatorial	0.00
2	C1-C2-C3-C4 -6°; C7-C8-C9-C10 88°; C2 on C3 axial; C9 on C8 equatorial	0.92
3	C1-C2-C3-C4 -114°; C7-C8-C9-C10 47°; C2 on C3 axial; C9 on C8 equatorial	2.00
4	C1-C2-C3-C4 -105°; C7-C8-C9-C10 -72°; C2 on C3 axial; C9 on C8 equatorial	3.05
5	C1-C2-C3-C4 130°; C7-C8-C9-C10 61°; C2 on C3 axial; C9 on C8 equatorial	4.01

C[Si](C)(C)[C@@H]1NC[C@@H]2NCC[C@H]2O1

conformer	shape	energy above the lowest (kcal/mol)
1	C1-Si2-C5-N6 54°	0.00
2	C1-Si2-C5-N6 -180°	3.27

C[Si](C)(C)[C@@H]1NC[C@H]2NCC[C@@H]2O1

conformer	shape	energy above the lowest (kcal/mol)
1	C1-Si2-C5-N6 175°; Si2 on C5 equatorial; N9 on C8 equatorial; C11 on C12 equatorial	0.00
2	C1-Si2-C5-N6 66°; Si2 on C5 equatorial; N9 on C8 equatorial; C11 on C12 equatorial	3.68